## Enthalpies of isomers, calculated (isolated molecules, 298.15 K)

### C7H13NOS3 (±0.2 kcal/mol)

| isomer | ΔH relative to the lowest isomer listed (kcal/mol) |
| --- | --- |
| ON[C@H]1CS[C@@H]2CCS[C@H]2[C@@H]1S | 0.0 |
| ON[C@H]1CS[C@H]2CCS[C@@H]2[C@@H]1S | 1.3 |
| ON[C@H]1CS[C@H]2CCS[C@H]2[C@@H]1S | 2.2 |
| ON[C@H]1CS[C@H]2CCS[C@@H]2[C@H]1S | 2.4 |

### C9H16N2OS (±0.2 kcal/mol)

| isomer | ΔH relative to the lowest isomer listed (kcal/mol) |
| --- | --- |
| C=C[C@H](NC(C)=O)S/C=C/N(C)C | 0.0 |
| C=C[C@H](NC(C)=O)S/C=C\N(C)C | 2.6 |

### C13H24N2O2S (±0.3 kcal/mol)

| isomer | ΔH relative to the lowest isomer listed (kcal/mol) |
| --- | --- |
| C1CCSC[C@H](O[C@@H]2N[C@H]3CCN[C@H]3CO2)CC1 | 0.0 |
| C1CCSC[C@H](O[C@@H]2N[C@@H]3CCN[C@H]3CO2)CC1 | 3.9 |
| C1CCSC[C@H](O[C@@H]2N[C@H]3CCN[C@@H]3CO2)CC1 | 4.3 |
| C1CCSC[C@H](O[C@H]2N[C@@H]3CCN[C@H]3CO2)CC1 | 6.9 |

### C8H15N (±0.4 kcal/mol)

| isomer | ΔH relative to the lowest isomer listed (kcal/mol) |
| --- | --- |
| CC(C)(C)/C=C/C=C/N | 0.0 |
| CC(C)/C=C/C=C/CN | 6.9 |
| C/C(=C\C1CCC1)CN | 16.1 |
| C=C(C)/C(C)=C/N(C)C | 17.9 |
| CC(C)(C)CC=C=CN | 18.3 |
| CC(C)(C)C=C=CCN | 18.9 |
| CC(C)C=C=CCCN | 21.2 |
| CC(C)C=C=CN(C)C | 30.0 |

### C4H9NO3 (±0.4 kcal/mol)

| isomer | ΔH relative to the lowest isomer listed (kcal/mol) |
| --- | --- |
| NC(=O)C(CO)CO | 0.0 |
| CO[C@H](CN)C(=O)O | 10.0 |
| NCCC(O)(O)C=O | 12.4 |
| COCOCC(N)=O | 16.1 |
| O=C(CCCO)NO | 37.8 |

### C13H14FNO2 (±0.3 kcal/mol)

| isomer | ΔH relative to the lowest isomer listed (kcal/mol) |
| --- | --- |
| CC(=O)N[C@H]1CC[C@H](c2ccc(F)cc2)C1=O | 0.0 |
| CC(=O)N[C@H]1CC[C@@H](c2ccc(F)cc2)C1=O | 0.6 |

### C10H8BN7O3 (±0.3 kcal/mol)

| isomer | ΔH relative to the lowest isomer listed (kcal/mol) |
| --- | --- |
| C#C[C@H]1Nc2nc([C@@H](Oc3ncncn3)B(O)O)nnc21 | 0.0 |
| C#C[C@H]1Nc2nc([C@H](Oc3ncncn3)B(O)O)nnc21 | 0.1 |

### C4H6BN3O4 (±0.5 kcal/mol)

| isomer | ΔH relative to the lowest isomer listed (kcal/mol) |
| --- | --- |
| O=C(O)Cc1n[nH]c(B(O)O)n1 | 0.0 |
| COC(=O)OB(O)c1nnc[nH]1 | 21.9 |